## Computed binding of pairs of molecules (gas phase, best geometry found, against the relaxed molecules far apart, ±0.004 eV)

pair                                     interaction energy (eV)  closest contact
O=C=C(O)CF with CN(C)C (trimethylamine)  -0.424                   H···N 1.75 Å